Calculated bonds broken and formed (gas phase, 298.15 K, bond dissociation enthalpies in kcal/mol, from a machine-learned potential, ±0.5 kcal/mol):

FC1CCC(CCl)CC1 + N (ammonia) -> NC(Cl)C1CCC(F)CC1 + [H][H] (hydrogen); broken C-H in FC1CCC(CCl)CC1 97.9, N-H in N (ammonia) 107.2; formed C-N in NC(Cl)C1CCC(F)CC1 88.9, H-H in [H][H] (hydrogen) 104.1; ΔH 205.1 - 193.0 = 12.1 kcal/mol